Computed enthalpies of isomers (isolated molecules, 298.15 K)

**C4H8BFO2 (±0.8 kJ/mol)**

{"isomer": "OB(O)[C@@H]1CC[C@@H]1F", "enthalpy_above_the_lowest_of_these_kj_per_mol": 0.0}
{"isomer": "OB(O)[C@@H]1CC[C@H]1F", "enthalpy_above_the_lowest_of_these_kj_per_mol": 7.6}

**C12H16ClF3N2O6 (±1.4 kJ/mol)**

{"isomer": "COC(=O)N1CO[C@@H](C(=O)O)[C@@]2(N)C[C@@H](Cl)CC[C@@]12OC(F)(F)F", "enthalpy_above_the_lowest_of_these_kj_per_mol": 0.0}
{"isomer": "COC(=O)N1CO[C@@H](C(=O)O)[C@@]2(N)C[C@H](Cl)CC[C@@]12OC(F)(F)F", "enthalpy_above_the_lowest_of_these_kj_per_mol": 7.5}
{"isomer": "COC(=O)N1CO[C@@H](C(=O)O)[C@]2(N)C[C@@H](Cl)CC[C@@]12OC(F)(F)F", "enthalpy_above_the_lowest_of_these_kj_per_mol": 9.2}
{"isomer": "COC(=O)N1CO[C@@H](C(=O)O)[C@@]2(N)C[C@@H](Cl)CC[C@]12OC(F)(F)F", "enthalpy_above_the_lowest_of_these_kj_per_mol": 9.7}

**C12H15NO (±1 kJ/mol)**

{"isomer": "COc1ccc(/C=C(\\N)C2CC2)cc1", "enthalpy_above_the_lowest_of_these_kj_per_mol": 0.0}
{"isomer": "COc1ccc(/C=C(/N)C2CC2)cc1", "enthalpy_above_the_lowest_of_these_kj_per_mol": 8.1}

**C6H7F3N2O (±2 kJ/mol)**

{"isomer": "OCCn1cncc1C(F)(F)F", "enthalpy_above_the_lowest_of_these_kj_per_mol": 0.0}
{"isomer": "CN(CC(F)(F)F)c1ncco1", "enthalpy_above_the_lowest_of_these_kj_per_mol": 23.4}
{"isomer": "CNc1c[nH]c(C(F)(F)F)c1O", "enthalpy_above_the_lowest_of_these_kj_per_mol": 31.2}

**C6H2F6S (±2 kJ/mol)**

{"isomer": "FC(F)(F)c1cscc1C(F)(F)F", "enthalpy_above_the_lowest_of_these_kj_per_mol": 0.0}
{"isomer": "FC(F)(F)c1ccc(C(F)(F)F)s1", "enthalpy_above_the_lowest_of_these_kj_per_mol": 7.5}

**C20H29N3 (±1.4 kJ/mol)**

{"isomer": "C=C[C@@H]1CC[C@@]23CCCC[C@]2(N(C)c2ccnnc2)CC[C@@H]3C1", "enthalpy_above_the_lowest_of_these_kj_per_mol": 0.0}
{"isomer": "C=C[C@@H]1CC[C@]23CCCC[C@@]2(N(C)c2ccnnc2)CC[C@H]3C1", "enthalpy_above_the_lowest_of_these_kj_per_mol": 6.2}
{"isomer": "C=C[C@@H]1CC[C@]23CCCC[C@@]2(N(C)c2ccnnc2)CC[C@@H]3C1", "enthalpy_above_the_lowest_of_these_kj_per_mol": 16.5}
{"isomer": "C=C[C@@H]1CC[C@@]23CCCC[C@@]2(N(C)c2ccnnc2)CC[C@@H]3C1", "enthalpy_above_the_lowest_of_these_kj_per_mol": 127.8}

**C11H14 (±0.9 kJ/mol)**

{"isomer": "C#C[C@@H]1C=CCC[C@H]1C(=C)C", "enthalpy_above_the_lowest_of_these_kj_per_mol": 0.0}
{"isomer": "C#C[C@@H]1C=CCC[C@@H]1C(=C)C", "enthalpy_above_the_lowest_of_these_kj_per_mol": 1.4}

**C7H10F3N (±2 kJ/mol)**

{"isomer": "CC(C)C[C@@H](C#N)C(F)(F)F", "enthalpy_above_the_lowest_of_these_kj_per_mol": 0.0}
{"isomer": "C=CN1CC[C@@H](C(F)(F)F)C1", "enthalpy_above_the_lowest_of_these_kj_per_mol": 54.9}
{"isomer": "C=C[C@@H]1CCN(C(F)(F)F)C1", "enthalpy_above_the_lowest_of_these_kj_per_mol": 55.0}
{"isomer": "FC(F)(F)[C@@H]1CCC[C@H]2N[C@@H]12", "enthalpy_above_the_lowest_of_these_kj_per_mol": 57.2}
{"isomer": "C=C[C@@]1(C(F)F)CNC[C@@H]1F", "enthalpy_above_the_lowest_of_these_kj_per_mol": 119.1}
{"isomer": "CC#C[C@@H](CN)CC(F)(F)F", "enthalpy_above_the_lowest_of_these_kj_per_mol": 135.1}
{"isomer": "CC#CC[C@@H](CN)C(F)(F)F", "enthalpy_above_the_lowest_of_these_kj_per_mol": 135.8}
{"isomer": "C#CCC[C@@H](CN)C(F)(F)F", "enthalpy_above_the_lowest_of_these_kj_per_mol": 148.3}